Effects of one substituent (calculated, gas phase, 298.15 K, from a machine-learned potential, ±2 kJ/mol):

Bond dissociation enthalpy:

substituent      molecule                product                         bond dissociation enthalpy (kJ/mol)
trifluoromethyl  C=CCC(Cl)CCC(F)(F)F     C=CC[CH]Cl + [CH2]CC(F)(F)F     373.9
methyl           C=CCC(Cl)CCC            C=CC[CH]Cl + [CH2]CC            371.1
phenyl           C=CCC(Cl)CCc1ccccc1     C=CC[CH]Cl + [CH2]Cc1ccccc1     377.5
benzyl           C=CCC(Cl)CCCc1ccccc1    C=CC[CH]Cl + [CH2]CCc1ccccc1    373.9
H                C=CCC(Cl)CC             C=CC[CH]Cl + [CH2]C             369.8
4-aminophenyl    C=CCC(Cl)CCc1ccc(N)cc1  C=CC[CH]Cl + [CH2]Cc1ccc(N)cc1  378.0
acetyl           C=CCC(Cl)CCC(C)=O       C=CC[CH]Cl + [CH2]CC(C)=O       376.2

Deprotonation enthalpy:

substituent     molecule                     product                         deprotonation enthalpy (kJ/mol)
tert-butyl      CC(=O)CNC(C(=O)O)C(C)(C)C    CC(=O)CN[C-](C(=O)O)C(C)(C)C    1523.2
H               CC(=O)CNCC(=O)O              CC(=O)CN[CH-]C(=O)O             1518.6
vinyl           C=CC(NCC(C)=O)C(=O)O         C=C[C-](NCC(C)=O)C(=O)O         1453.1
2-hydroxyethyl  CC(=O)CNC(CCO)C(=O)O         CC(=O)CN[C-](CCO)C(=O)O         1484.1
acetoxy         CC(=O)CNC(OC(C)=O)C(=O)O     CC(=O)CN[C-](OC(C)=O)C(=O)O     1517.2
methylsulfonyl  CC(=O)CNC(C(=O)O)S(C)(=O)=O  CC(=O)CN[C-](C(=O)O)S(C)(=O)=O  1409.1
phenoxy         CC(=O)CNC(Oc1ccccc1)C(=O)O   CC(=O)CN[C-](Oc1ccccc1)C(=O)O   1502.9

Proton affinity:

substituent      molecule                      product                           proton affinity (kJ/mol)
mercapto         CC(=O)OCC(C)OC(=O)CS          CC(=O)OCC(C)OC(=[OH+])CS          877.1
trifluoromethyl  CC(=O)OCC(C)OC(=O)CC(F)(F)F   CC(=O)OCC(C)OC(=[OH+])CC(F)(F)F   830.2
H                CC(=O)OCC(C)OC(C)=O           CC(=O)OCC(C)OC(C)=[OH+]           882.0
phenyl           CC(=O)OCC(C)OC(=O)Cc1ccccc1   CC(=O)OCC(C)OC(=[OH+])Cc1ccccc1   870.3
tert-butyl       CC(=O)OCC(C)OC(=O)CC(C)(C)C   CC(=O)OCC(C)OC(=[OH+])CC(C)(C)C   892.6
phenoxy          CC(=O)OCC(C)OC(=O)COc1ccccc1  CC(=O)OCC(C)OC(=[OH+])COc1ccccc1  875.4